## Electron affinities of radicals, calculated (isolated molecules, 298.15 K, ±2 kJ/mol)

radical,anion,electron affinity (kJ/mol)
[NH]CC=Cc1cccc(-c2ccccc2)c1,[NH-]CC=Cc1cccc(-c2ccccc2)c1,118.6
[NH]C=Cc1cccc(N)c1,[NH-]C=Cc1cccc(N)c1,157.1
[NH]c1cccc(C=CN)c1,[NH-]c1cccc(C=CN)c1,160.3
[NH]C=Cc1ccccc1,[NH-]C=Cc1ccccc1,161.6